Torsional energies, computed (isolated molecules, the rest relaxed at each angle, atoms numbered as in the SMILES, hydrogens last, ±0.4 kJ/mol)

O=C(c1ccco1)[C@@H]1CO1:

O1-C2-C3-C4 angle (degrees),relative energy (kJ/mol)
-165,6.4
-150,10.5
-135,17.2
-120,26.2
-105,35.4
-90,38.0
-75,30.8
-60,21.7
-45,12.8
-30,5.7
-15,1.4
0,0.0
15,1.7
30,6.4
45,13.5
60,22.3
75,31.5
90,38.4
105,38.2
120,22.9
135,14.3
150,8.4
165,5.4
180,4.7

c1cc(-c2cnc[nH]2)ccn1:

C2-C3-C4-C5 angle (degrees),relative energy (kJ/mol)
-165,0.0
-150,0.4
-135,2.8
-120,6.9
-105,11.5
-90,13.8
-75,11.6
-60,7.1
-45,2.9
-30,0.5
-15,0.0
0,0.3
15,0.0
30,0.5
45,2.9
60,7.1
75,11.6
90,13.8
105,11.5
120,6.9
135,2.8
150,0.4
165,0.0
180,0.3

S/C=C/c1ccc(Cl)cc1:

C2-C3-C4-C5 angle (degrees),relative energy (kJ/mol)
-165,0.0
-150,0.7
-135,3.5
-120,8.2
-105,13.1
-90,15.5
-75,13.5
-60,8.4
-45,3.6
-30,0.7
-15,0.0
0,0.7
15,0.0
30,0.7
45,3.6
60,8.4
75,13.5
90,15.5
105,13.1
120,8.2
135,3.5
150,0.7
165,0.0
180,0.7

C#CCc1ccc([N+](=O)[O-])cc1:

C6-C7-N8-O9 angle (degrees),relative energy (kJ/mol)
-165,0.9
-150,3.8
-135,8.9
-120,15.4
-105,21.1
-90,23.4
-75,21.1
-60,15.4
-45,9.0
-30,3.8
-15,0.9
0,0.0
15,0.9
30,3.8
45,9.0
60,15.4
75,21.1
90,23.4
105,21.1
120,15.4
135,8.9
150,3.8
165,0.9
180,0.0